**Reaction enthalpies from bond strengths (calculated, isolated molecules, 298.15 K, bond dissociation enthalpies in kcal/mol, machine-learned potential, ±0.5 kcal/mol)**

CCCCCCC#N + methane (C) → butane (CCCC) + CCCC#N: ΔH 2.8 kcal/mol
  broken: C-C in CCCCCCC#N 89.4, C-H in methane (C) 104.7
  formed: C-C in butane (CCCC) 89.4, C-H in CCCC#N 101.9